Geometry, calculated (gas phase, Å, at the energy minimum):

37
C12H15FN6O2S
H -2.021 -0.779 -2.389
C -2.747 0.591 -0.445
O -1.933 -0.468 -0.352
C -0.072 -0.042 -1.836
N 2.067 0.597 3.437
H 2.059 -1.805 0.249
C 0.118 -2.538 -0.298
H -0.302 -2.258 0.669
H 1.876 2.781 1.311
F 1.749 2.001 -1.058
C 2.175 0.662 -1.002
H 1.844 -2.026 -1.488
H 4.021 1.350 -0.190
N -4.489 2.103 2.457
H 0.403 -3.588 -0.228
H -1.841 -2.926 -1.143
H -0.561 -2.740 -2.335
C 2.726 0.833 1.418
S -2.774 0.329 2.368
C 0.967 -0.211 -0.729
H 2.602 0.436 -1.981
H 0.525 0.129 0.213
C -3.260 0.977 0.884
H -0.370 1.000 -1.937
N 1.688 1.779 3.095
N 2.098 1.947 1.825
H -4.708 2.535 0.396
C 1.352 -1.682 -0.571
H 3.749 -0.373 0.046
C -4.205 1.938 1.138
N 2.717 -0.024 2.414
O -3.034 1.163 -1.465
C -0.939 -2.362 -1.382
N -3.810 1.324 3.232
C -1.299 -0.903 -1.585
C 3.267 0.602 0.055
H 0.361 -0.351 -2.793
SMILES: O=C(O[C@@H]1CCC[C@@H]([C@@H](F)Cc2nnn[nH]2)C1)c1cnns1

37
C12H15FN6O2S
C 2.962 -1.034 0.582
C 1.748 1.713 -1.382
C 0.235 0.230 -0.026
C -2.256 0.365 -0.334
H -1.545 1.966 -2.427
N 5.638 -1.920 2.988
H 2.719 1.760 -1.875
H -0.873 -0.325 -1.783
H 0.686 1.221 -3.189
F -3.252 0.583 -1.304
C -0.907 0.461 -1.019
S 4.854 0.290 2.217
H 1.733 2.483 -0.608
C -3.892 -1.021 0.950
H -2.368 1.170 0.398
C 1.576 0.362 -0.727
H 0.717 2.935 -2.826
H 0.173 -0.759 0.426
C 0.615 1.949 -2.375
O 2.645 0.221 0.238
H 1.684 -0.438 -1.461
H -2.478 -1.753 -0.461
C -0.747 1.820 -1.701
O 2.432 -2.027 0.155
C 4.635 -2.177 2.107
H -1.825 -1.200 1.080
H -0.851 2.604 -0.944
C 4.064 -1.054 1.563
N -6.050 -0.867 1.264
N -4.141 -1.390 2.186
H -5.235 -0.330 -0.546
C -2.554 -0.978 0.304
N -5.059 -0.700 0.371
H 4.350 -3.192 1.890
N -5.488 -1.283 2.345
H 0.186 0.975 0.774
N 5.870 -0.660 3.152
SMILES: O=C(O[C@@H]1CCC[C@H]([C@@H](F)Cc2nnn[nH]2)C1)c1cnns1